Geometry and vibrations of Fc1ccc([C@H]2C[C@@H]2/C=C/[C@H]2CO2)cc1, C13H13FO, calculated (gas phase, Å, at the energy minimum)

28
C13H13FO
H -3.2645 -0.3204 -1.3912
H 4.4225 1.2101 3.5757
H 3.5153 1.4467 1.9879
C 3.4964 1.1254 3.0216
H -0.7082 1.6238 -0.0438
C 2.4925 0.1313 3.4198
C -1.0160 0.5880 -0.1204
C 1.5414 -0.4477 2.4463
H -3.4387 -1.1730 -3.7230
H 0.7267 -0.4634 -4.3044
C -1.1621 0.0795 -1.5123
H -2.6040 -0.6807 0.7737
C -0.4225 -0.3180 0.9412
H 1.7033 -1.4858 2.1769
H -2.1680 0.7863 1.7636
H 0.9134 0.3745 -1.9661
C 0.5249 0.2362 1.9176
H -0.2306 -1.3341 0.6212
O 2.3245 1.5090 3.7438
C -0.1328 -0.4259 -3.6520
C -2.3843 -0.3562 -2.0179
C -2.4960 -0.8319 -3.3221
C -0.0424 0.0406 -2.3480
H 0.3785 1.2667 2.2263
H 2.7323 -0.4917 4.2757
F -1.4599 -1.3180 -5.3721
C -1.3648 -0.8578 -4.1126
C -1.8770 0.0863 0.9948

Harmonic vibrations (cm^-1): 11, 38, 45, 75, 105, 145, 163, 202, 296, 299, 344, 388, 407, 423, 453, 471, 519, 546, 625, 645, 704, 741, 802, 821, 830, 836, 854, 870, 895, 916, 949, 959, 961, 979, 985, 992, 1035, 1069, 1070, 1099, 1107, 1111, 1120, 1162, 1174, 1176, 1194, 1213, 1243, 1263, 1269, 1279, 1316, 1322, 1324, 1363, 1426, 1433, 1446, 1500, 1524, 1556, 1640, 1660, 1721, 3108, 3124, 3143, 3146, 3148, 3155, 3162, 3181, 3191, 3208, 3214, 3215, 3237
Zero-point energy: 594.2 kJ/mol
Entropy at 298.15 K (vibrations below 60 cm^-1 counted as 60): 488.4 J/(mol K)
Rotational constants (GHz): 1.643, 0.209, 0.193